## Enthalpies of isomers of C6H9NOSi (calculated, gas phase, 298.15 K, machine-learned potential, ±0.018 eV)

isomer: enthalpy above the lowest of these (eV)
CC#C[SiH2]OCCC#N: 0.000
N#CC[C@@H](C=O)/C=C/[SiH3]: 0.754
CC#C/C=N\C(=O)C[SiH3]: 1.549
C=CO[C@@H](C#N)/C=C/[SiH3]: 1.691